Vibrations of CC/N=C/C=C/OC(F)(F)F, C6H8F3NO, computed (isolated molecules, harmonic):

Vibrational wavenumbers, cm⁻¹: 22, 49, 62, 76, 140, 179, 200, 254, 285, 341, 391, 446, 461, 516, 555, 626, 646, 707, 815, 830, 904, 918, 951, 978, 1070, 1127, 1152, 1175, 1201, 1214, 1239, 1293, 1298, 1328, 1359, 1375, 1407, 1417, 1497, 1498, 1517, 1686, 1726, 2980, 3002, 3046, 3068, 3125, 3134, 3210, 3212
Zero-point energy: 369.1 kJ/mol
Entropy at 298.15 K (vibrations below 60 cm^-1 counted as 60): 450.0 J/(mol K)
Rotational constants (GHz): 4.062, 0.309, 0.309